**Reaction energies (computed, gas phase, 298.15 K, from a machine-learned potential, ±3 kJ/mol)**

| reaction | type | reaction enthalpy (kJ/mol) | ΔG (kJ/mol) |
| --- | --- | --- | --- |
| CS(=O)(=O)C1CCCCC1C=O + [H][H] ⇌ CS(=O)(=O)C1CCCCC1CO | reverse of the loss of hydrogen from the alcohol | -80.8 | -41.7 |
| CS(=O)(=O)C1CCCCC1(Cl)CO + Cl ⇌ CS(=O)(=O)C1CCCCC1CO + ClCl | reverse of the chlorination of a saturated carbon | 132.0 | 126.8 |
| C=CCNC(=O)c1cccc(OC(C)=O)c1 ⇌ C#CCNC(=O)c1cccc(OC(C)=O)c1 + [H][H] | reverse of the hydrogenation of the C#C bond to C=C | 174.3 | 136.2 |
| C#CC + CNC(=O)c1cccc(OC(C)=O)c1 ⇌ C#CCNC(=O)c1cccc(OC(C)=O)c1 + C | reverse of the exchange of groups with methane | -5.8 | 1.2 |
| CC(C)(C)c1cc(Cl)cnc1[N+](=O)[O-] + O ⇌ CC(C)(C)c1cncc(Cl)c1 + O[N+](=O)[O-] | reverse of the nitration of the aromatic ring with nitric acid | 98.6 | 92.3 |
| CC(C)(C)c1cc(Cl)cnc1Cl + Cl ⇌ CC(C)(C)c1cncc(Cl)c1 + ClCl | reverse of the chlorination of the aromatic ring | 113.1 | 110.0 |
| CC(Br)N(C)CP(C)C ⇌ C=CN(C)CP(C)C + Br | reverse of the addition of hydrogen bromide to the C=C bond | 89.0 | 44.2 |
| C=CN(C)CP(C)CCl + Cl ⇌ C=CN(C)CP(C)C + ClCl | reverse of the chlorination of a saturated carbon | 119.4 | 115.8 |